**Calculated effects of one substituent (gas phase, 298.15 K, ±2 kJ/mol)**

**Bond dissociation enthalpy**

| substituent | molecule | product | bond dissociation enthalpy (kJ/mol) |
| --- | --- | --- | --- |
| carbamoyl | C=CC1CCN(C(N)=O)CC1 | C=C[C]1CCN(C(N)=O)CC1 + [H] | 348 |
| isopropyl | C=CC1CCN(C(C)C)CC1 | C=C[C]1CCN(C(C)C)CC1 + [H] | 349 |
| acetoxy | C=CC1CCN(OC(C)=O)CC1 | C=C[C]1CCN(OC(C)=O)CC1 + [H] | 350 |
| methoxycarbonyl | C=CC1CCN(C(=O)OC)CC1 | C=C[C]1CCN(C(=O)OC)CC1 + [H] | 350 |
| H | C=CC1CCNCC1 | C=C[C]1CCNCC1 + [H] | 351 |
| acetyl | C=CC1CCN(C(C)=O)CC1 | C=C[C]1CCN(C(C)=O)CC1 + [H] | 351 |
| carboxy | C=CC1CCN(C(=O)O)CC1 | C=C[C]1CCN(C(=O)O)CC1 + [H] | 351 |
| benzyl | C=CC1CCN(Cc2ccccc2)CC1 | C=C[C]1CCN(Cc2ccccc2)CC1 + [H] | 351 |
| hydroxymethyl | C=CC1CCN(CO)CC1 | C=C[C]1CCN(CO)CC1 + [H] | 351 |
| dimethylamino | C=CC1CCN(N(C)C)CC1 | C=C[C]1CCN(N(C)C)CC1 + [H] | 351 |
| methylthio | C=CC1CCN(SC)CC1 | C=C[C]1CCN(SC)CC1 + [H] | 351 |
| amino | C=CC1CCN(N)CC1 | C=C[C]1CCN(N)CC1 + [H] | 352 |
| phenyl | C=CC1CCN(c2ccccc2)CC1 | C=C[C]1CCN(c2ccccc2)CC1 + [H] | 352 |
| vinyl | C=CC1CCN(C=C)CC1 | C=C[C]1CCN(C=C)CC1 + [H] | 352 |
| aminomethyl | C=CC1CCN(CN)CC1 | C=C[C]1CCN(CN)CC1 + [H] | 352 |
| hydroxy | C=CC1CCN(O)CC1 | C=C[C]1CCN(O)CC1 + [H] | 352 |
| bromo | C=CC1CCN(Br)CC1 | C=C[C]1CCN(Br)CC1 + [H] | 352 |
| acetamido | C=CC1CCN(NC(C)=O)CC1 | C=C[C]1CCN(NC(C)=O)CC1 + [H] | 353 |
| trifluoromethyl | C=CC1CCN(C(F)(F)F)CC1 | C=C[C]1CCN(C(F)(F)F)CC1 + [H] | 353 |
| fluoro | C=CC1CCN(F)CC1 | C=C[C]1CCN(F)CC1 + [H] | 353 |

| substituent | molecule | product | bond dissociation enthalpy (kJ/mol) |
| --- | --- | --- | --- |
| vinyl | C=CCOc1cccc([N+](=O)[O-])c1 | C=CCOc1[c]c([N+](=O)[O-])ccc1 + [H] | 479 |
| dimethylamino | CN(C)COc1cccc([N+](=O)[O-])c1 | CN(C)COc1[c]c([N+](=O)[O-])ccc1 + [H] | 480 |
| methoxycarbonyl | COC(=O)COc1cccc([N+](=O)[O-])c1 | COC(=O)COc1[c]c([N+](=O)[O-])ccc1 + [H] | 482 |
| carboxy | O=C(O)COc1cccc([N+](=O)[O-])c1 | O=C(O)COc1[c]c([N+](=O)[O-])ccc1 + [H] | 482 |
| hydroxy | O=[N+]([O-])c1cccc(OCO)c1 | O=[N+]([O-])c1[c]c(OCO)ccc1 + [H] | 483 |
| cyclopropyl | O=[N+]([O-])c1cccc(OCC2CC2)c1 | O=[N+]([O-])c1[c]c(OCC2CC2)ccc1 + [H] | 483 |
| nitro | O=[N+]([O-])COc1cccc([N+](=O)[O-])c1 | O=[N+]([O-])COc1[c]c([N+](=O)[O-])ccc1 + [H] | 483 |
| ethyl | CCCOc1cccc([N+](=O)[O-])c1 | CCCOc1[c]c([N+](=O)[O-])ccc1 + [H] | 483 |
| isopropyl | CC(C)COc1cccc([N+](=O)[O-])c1 | CC(C)COc1[c]c([N+](=O)[O-])ccc1 + [H] | 483 |
| H | COc1cccc([N+](=O)[O-])c1 | COc1[c]c([N+](=O)[O-])ccc1 + [H] | 483 |
| tert-butyl | CC(C)(C)COc1cccc([N+](=O)[O-])c1 | CC(C)(C)COc1[c]c([N+](=O)[O-])ccc1 + [H] | 484 |
| cyano | N#CCOc1cccc([N+](=O)[O-])c1 | N#CCOc1[c]c([N+](=O)[O-])ccc1 + [H] | 484 |
| aminomethyl | NCCOc1cccc([N+](=O)[O-])c1 | NCCOc1[c]c([N+](=O)[O-])ccc1 + [H] | 484 |
| ethynyl | C#CCOc1cccc([N+](=O)[O-])c1 | C#CCOc1[c]c([N+](=O)[O-])ccc1 + [H] | 484 |
| hydroxymethyl | O=[N+]([O-])c1cccc(OCCO)c1 | O=[N+]([O-])c1[c]c(OCCO)ccc1 + [H] | 484 |
| trifluoromethyl | O=[N+]([O-])c1cccc(OCC(F)(F)F)c1 | O=[N+]([O-])c1[c]c(OCC(F)(F)F)ccc1 + [H] | 484 |
| chloro | O=[N+]([O-])c1cccc(OCCl)c1 | O=[N+]([O-])c1[c]c(OCCl)ccc1 + [H] | 485 |
| methoxy | COCOc1cccc([N+](=O)[O-])c1 | COCOc1[c]c([N+](=O)[O-])ccc1 + [H] | 486 |
| fluoro | O=[N+]([O-])c1cccc(OCF)c1 | O=[N+]([O-])c1[c]c(OCF)ccc1 + [H] | 487 |
| acetamido | CC(=O)NCOc1cccc([N+](=O)[O-])c1 | CC(=O)NCOc1[c]c([N+](=O)[O-])ccc1 + [H] | 488 |

**Proton affinity**

| substituent | molecule | product | proton affinity (kJ/mol) |
| --- | --- | --- | --- |
| nitro | Nc1ccc([N+](=O)[O-])cn1 | Nc1ccc([N+](=O)[O-])c[nH+]1 | 890 |
| methylsulfonyl | CS(=O)(=O)c1ccc(N)nc1 | CS(=O)(=O)c1ccc(N)[nH+]c1 | 911 |
| trifluoromethyl | Nc1ccc(C(F)(F)F)cn1 | Nc1ccc(C(F)(F)F)c[nH+]1 | 912 |
| formyl | Nc1ccc(C=O)cn1 | Nc1ccc(C=O)c[nH+]1 | 919 |
| fluoro | Nc1ccc(F)cn1 | Nc1ccc(F)c[nH+]1 | 923 |
| acetyl | CC(=O)c1ccc(N)nc1 | CC(=O)c1ccc(N)[nH+]c1 | 930 |
| carbamoyl | NC(=O)c1ccc(N)nc1 | NC(=O)c1ccc(N)[nH+]c1 | 933 |
| methoxycarbonyl | COC(=O)c1ccc(N)nc1 | COC(=O)c1ccc(N)[nH+]c1 | 936 |
| ethynyl | C#Cc1ccc(N)nc1 | C#Cc1ccc(N)[nH+]c1 | 936 |
| methylthio | CSc1ccc(N)nc1 | CSc1ccc(N)[nH+]c1 | 947 |
| acetoxy | CC(=O)Oc1ccc(N)nc1 | CC(=O)Oc1ccc(N)[nH+]c1 | 948 |
| methoxy | COc1ccc(N)nc1 | COc1ccc(N)[nH+]c1 | 959 |
| methyl | Cc1ccc(N)nc1 | Cc1ccc(N)[nH+]c1 | 960 |
| hydroxymethyl | Nc1ccc(CO)cn1 | Nc1ccc(CO)c[nH+]1 | 961 |
| acetamido | CC(=O)Nc1ccc(N)nc1 | CC(=O)Nc1ccc(N)[nH+]c1 | 962 |
| amino | Nc1ccc(N)nc1 | Nc1ccc(N)[nH+]c1 | 965 |
| isopropyl | CC(C)c1ccc(N)nc1 | CC(C)c1ccc(N)[nH+]c1 | 965 |
| benzyl | Nc1ccc(Cc2ccccc2)cn1 | Nc1ccc(Cc2ccccc2)c[nH+]1 | 968 |
| tert-butyl | CC(C)(C)c1ccc(N)nc1 | CC(C)(C)c1ccc(N)[nH+]c1 | 971 |
| dimethylamino | CN(C)c1ccc(N)nc1 | CN(C)c1ccc(N)[nH+]c1 | 980 |